Calculated vibrations (isolated molecules, harmonic)

NNc1ccc(B(O)O)cc1, C6H9BN2O2:

Frequencies (harmonic, cm-1): 59, 76, 126, 136, 229, 262, 305, 355, 396, 423, 424, 472, 498, 528, 551, 618, 644, 658, 721, 752, 834, 842, 848, 950, 954, 974, 993, 1005, 1034, 1126, 1134, 1176, 1206, 1300, 1316, 1334, 1344, 1389, 1398, 1435, 1509, 1560, 1623, 1659, 1694, 3168, 3183, 3193, 3202, 3450, 3562, 3604, 3882, 3886
Zero-point energy: 4.340 eV
Entropy at 298.15 K (vibrations below 60 cm^-1 counted as 60): 419.2 J/(mol K)
Rotational constants (GHz): 3.271, 0.537, 0.464

NNc1ccc(C#CC(=O)n2ncc3ccccc32)cc1, C16H12N4O:

Frequencies (harmonic, cm-1): 19, 22, 23, 56, 101, 102, 114, 163, 168, 220, 240, 247, 263, 282, 350, 401, 416, 427, 432, 460, 473, 513, 528, 547, 555, 572, 625, 636, 637, 653, 685, 732, 735, 765, 767, 781, 788, 828, 843, 849, 871, 891, 918, 941, 964, 968, 980, 990, 1002, 1030, 1031, 1128, 1134, 1145, 1166, 1177, 1199, 1210, 1234, 1296, 1304, 1315, 1324, 1334, 1338, 1350, 1382, 1425, 1440, 1463, 1505, 1510, 1544, 1554, 1620, 1631, 1659, 1660, 1695, 1734, 2274, 3176, 3187, 3196, 3197, 3205, 3209, 3212, 3246, 3250, 3455, 3564, 3608
Zero-point energy: 6.872 eV
Entropy at 298.15 K (vibrations below 60 cm^-1 counted as 60): 559.4 J/(mol K)
Rotational constants (GHz): 1.347, 0.096, 0.090